Isomers, computed (gas phase, 298.15 K)

C11H14FN (±0.02 eV):

isomer: enthalpy above the lowest of these (eV)
F[C@@H]1CCC[C@@H](c2ccccc2)N1: 0.000
FC1CCN(c2ccccc2)CC1: 0.472
CC(C)/C=N/Cc1ccc(F)cc1: 0.870
CN(/C=C/CF)Cc1ccccc1: 1.340
CN(C)c1cccc(/C=C/CF)c1: 1.391
FN1CCC(c2ccccc2)CC1: 2.047

C11H14O2 (±0.01 eV):

COC/C=C/c1ccc(OC)cc1: 0.000
COC/C=C\c1ccc(OC)cc1: 0.080

C19H30ClNO2S (±0.015 eV):

CO[C@@]12[C@@H]3CCCCC[C@@H]3[C@]1(/C=C(/C=N\O)SC(C)C)[C@H](C)[C@@H]2Cl: 0.000
CO[C@@]12[C@@H](Cl)[C@@H](C)[C@]1(/C=C(\C=N/O)SC(C)C)[C@@H]1CCCCC[C@@H]12: 0.001
CO[C@@]12[C@@H](Cl)[C@@H](C)[C@@]1(/C=C(\C=N\O)SC(C)C)[C@H]1CCCCC[C@@H]12: 2.653

C10H12O3 (±0.01 eV):

COc1ccc([C@@H](O)/C=C\O)cc1: 0.000
COc1ccc([C@@H](O)/C=C/O)cc1: 0.125

C11H14S (±0.01 eV):

CC/C=C/[C@@H]1C[C@@H]1c1cccs1: 0.000
CC/C=C/[C@@H]1C[C@H]1c1cccs1: 0.012
CC/C=C\[C@@H]1C[C@H]1c1cccs1: 0.043
CC/C=C\[C@@H]1C[C@@H]1c1cccs1: 0.057

C9H10O2 (±0.009 eV):

C#C[C@@H]1C[C@@H]1/C=C/C(=O)OC: 0.000
C#C[C@@H]1C[C@@H]1/C=C\C(=O)OC: 0.012
C#C[C@@H]1C[C@H]1/C=C/C(=O)OC: 0.022
C#C[C@@H]1C[C@H]1/C=C\C(=O)OC: 0.025